Calculated enthalpies of homolysis (isolated molecules, 298.15 K, from a machine-learned potential, ±0.02 eV)

C=CCN(C=O)CC(F)F:

bond	radicals formed	enthalpy of homolysis (eV)
C-F	C=CCN(C=O)C[CH]F + fluorine atom ([F])	5.308
C-H	[CH]=CCN(C=O)CC(F)F + hydrogen atom ([H])	4.843
C-H	C=[C]CN(C=O)CC(F)F + hydrogen atom ([H])	4.755
C-H	C=CCN(C=O)C[C](F)F + hydrogen atom ([H])	4.472
C-N	C=CC[N]C=O + [CH2]C(F)F	4.153
C-H	C=CCN([CH]C(F)F)C=O + hydrogen atom ([H])	4.149
C-H	C=CCN([C]=O)CC(F)F + hydrogen atom ([H])	4.125
C-N	C=CC[N]CC(F)F + formyl radical ([CH]=O)	4.119
C-C	vinyl radical ([CH]=C) + [CH2]N(C=O)CC(F)F	4.113
C-C	[CH2]N(C=O)CC=C + F[CH]F	3.833
C-H	C=C[CH]N(C=O)CC(F)F + hydrogen atom ([H])	3.637
C-N	allyl radical ([CH2]C=C) + O=C[N]CC(F)F	3.554

C=CCN(C=O)CCO:

bond	radicals formed	enthalpy of homolysis (eV)
C-H	[CH]=CCN(C=O)CCO + hydrogen atom ([H])	4.832
C-H	C=[C]CN(C=O)CCO + hydrogen atom ([H])	4.737
O-H	C=CCN(C=O)CC[O] + hydrogen atom ([H])	4.575
C-O	[CH2]CN(C=O)CC=C + hydroxyl radical ([OH])	4.168
C-N	C=CC[N]C=O + [CH2]CO	4.152
C-H	C=CCN([C]=O)CCO + hydrogen atom ([H])	4.130
C-C	vinyl radical ([CH]=C) + [CH2]N(C=O)CCO	4.067
C-N	C=CC[N]CCO + formyl radical ([CH]=O)	4.066
C-H	C=CCN([CH]CO)C=O + hydrogen atom ([H])	4.064
C-H	C=CCN(C=O)C[CH]O + hydrogen atom ([H])	3.999
C-H	C=C[CH]N(C=O)CCO + hydrogen atom ([H])	3.665
C-C	[CH2]N(C=O)CC=C + [CH2]O	3.526
C-N	allyl radical ([CH2]C=C) + O=C[N]CCO	3.418

C=CCN(C=O)CF:

bond	radicals formed	enthalpy of homolysis (eV)
C-H	[CH]=CCN(C=O)CF + hydrogen atom ([H])	4.853
C-H	C=[C]CN(C=O)CF + hydrogen atom ([H])	4.751
C-F	[CH2]N(C=O)CC=C + fluorine atom ([F])	4.746
C-H	C=CCN([CH]F)C=O + hydrogen atom ([H])	4.335
C-N	C=CC[N]C=O + [CH2]F	4.323
C-N	C=CC[N]CF + formyl radical ([CH]=O)	4.158
C-C	vinyl radical ([CH]=C) + [CH2]N(C=O)CF	4.147
C-H	C=CCN([C]=O)CF + hydrogen atom ([H])	4.107
C-H	C=C[CH]N(C=O)CF + hydrogen atom ([H])	3.709
C-N	allyl radical ([CH2]C=C) + O=C[N]CF	3.563

CC#CCN(C)C=O:

bond	radicals formed	enthalpy of homolysis (eV)
C-C	methyl radical ([CH3]) + [C]#CCN(C)C=O	5.455
C-C	[C]#CC + [CH2]N(C)C=O	5.008
C-N	CC#CC[N]C + formyl radical ([CH]=O)	4.098
C-H	CC#CCN(C)[C]=O + hydrogen atom ([H])	4.091
C-H	[CH2]N(C=O)CC#CC + hydrogen atom ([H])	4.090
C-N	CC#CC[N]C=O + methyl radical ([CH3])	4.062
C-H	[CH2]C#CCN(C)C=O + hydrogen atom ([H])	3.955
C-H	CC#C[CH]N(C)C=O + hydrogen atom ([H])	3.544
C-N	[CH2]C#CC + C[N]C=O	3.478

CC#CCN(C=O)CC(N)=O:

bond	radicals formed	enthalpy of homolysis (eV)
C-C	methyl radical ([CH3]) + [C]#CCN(C=O)CC(N)=O	5.508
C-C	[C]#CC + [CH2]N(C=O)CC(N)=O	5.062
N-H	CC#CCN(C=O)CC([NH])=O + hydrogen atom ([H])	4.975
C-N	CC#CCN(C=O)C[C]=O + amino radical ([NH2])	4.423
C-H	CC#CCN([C]=O)CC(N)=O + hydrogen atom ([H])	4.153
C-H	CC#CCN([CH]C(N)=O)C=O + hydrogen atom ([H])	4.082
C-N	CC#CC[N]CC(N)=O + formyl radical ([CH]=O)	4.065
C-N	CC#CC[N]C=O + [CH2]C(N)=O	4.031
C-H	[CH2]C#CCN(C=O)CC(N)=O + hydrogen atom ([H])	3.984
C-H	CC#C[CH]N(C=O)CC(N)=O + hydrogen atom ([H])	3.612
C-C	[CH2]N(C=O)CC#CC + N[C]=O	3.590
C-N	[CH2]C#CC + NC(=O)C[N]C=O	3.562

CC#CCN(C=O)CN(C)C:

bond	radicals formed	enthalpy of homolysis (eV)
C-C	methyl radical ([CH3]) + [C]#CCN(C=O)CN(C)C	5.445
C-C	[C]#CC + [CH2]N(C=O)CN(C)C	5.053
C-N	CC#CC[N]CN(C)C + formyl radical ([CH]=O)	4.149
C-H	CC#CCN([C]=O)CN(C)C + hydrogen atom ([H])	4.082
C-H	[CH2]N(C)CN(C=O)CC#CC + hydrogen atom ([H])	4.045
C-H	CC#CCN([CH]N(C)C)C=O + hydrogen atom ([H])	4.039
C-H	[CH2]C#CCN(C=O)CN(C)C + hydrogen atom ([H])	3.949
C-N	CC#CC[N]C=O + [CH2]N(C)C	3.887
C-H	CC#C[CH]N(C=O)CN(C)C + hydrogen atom ([H])	3.598
C-N	[CH2]C#CC + CN(C)C[N]C=O	3.513
C-N	CC#CCN(C=O)C[N]C + methyl radical ([CH3])	3.473
C-N	[CH2]N(C=O)CC#CC + C[N]C	3.325